**Calculated electron affinities of radicals (isolated molecules, 298.15 K, from a machine-learned potential, ±0.5 kcal/mol)**

{"radical": "[CH2]S(=O)(=O)C1CCCC(Br)C1", "anion": "[CH2-]S(=O)(=O)C1CCCC(Br)C1", "electron_affinity_kcal_per_mol": 57.7}
{"radical": "CS(=O)(=O)[C]1CCCC(Br)C1", "anion": "CS(=O)(=O)[C-]1CCCC(Br)C1", "electron_affinity_kcal_per_mol": 50.3}